Calculated heats of reaction (isolated molecules, 298.15 K, ±3 kJ/mol):

reaction: reaction enthalpy (kJ/mol) | ΔG (kJ/mol)
COCCSC(=O)CC=O + methylamine, CN → CN=CCC(=O)SCCOC + water, O: -24.2 | -17.0
COCCSC(=O)CCF + chlorine, ClCl → O=C(CCF)SCCOCCl + hydrogen chloride, Cl: -130.4 | -126.3
COCCSC(=O)CS + chlorine, ClCl → COCCSC(=O)C(S)Cl + hydrogen chloride, Cl: -106.7 | -102.4
COCSC(=O)Cc1ccc(F)cc1 + methane, C → CCc1ccc(F)cc1 + COCSC=O: 42.0 | 29.4
COCSC(C)=O + hydrogen peroxide, OO → COCS(=O)C(C)=O + water, O: -162.0 | -158.5
COc1ccc(CC(=O)SC)cc1 + methane, C → COc1ccc(C)cc1 + CSC(C)=O: 10.0 | -4.6